Relaxed molecules, computed positions (Å). Atoms in the order of the SMILES, hydrogens last

atom x y z
C1 -0.435 -0.261 3.628
C2 0.225 -0.204 2.474
C3 1.054 0.969 2.064
C4 2.530 0.625 1.874
O5 3.206 -0.120 2.532
N6 2.987 1.380 0.805
C7 2.001 2.077 0.127
O8 2.197 2.830 -0.791
C9 0.663 1.675 0.736
C10 -0.121 0.807 -0.218
C11 -1.515 0.899 -0.248
C12 -2.269 0.077 -1.065
C13 -1.639 -0.866 -1.879
O14 -2.461 -1.625 -2.649
C15 -1.850 -2.591 -3.482
C16 -0.251 -0.970 -1.867
C17 0.493 -0.132 -1.037
H18 -1.024 -1.128 3.893
H19 -0.402 0.555 4.336
H20 0.178 -1.034 1.780
H21 1.040 1.707 2.871
H22 3.958 1.417 0.540
H23 0.093 2.582 0.931
H24 -2.014 1.625 0.381
H25 -3.346 0.150 -1.095
H26 -1.187 -2.123 -4.210
H27 -2.660 -3.094 -3.998
H28 -1.286 -3.318 -2.893
H29 0.262 -1.683 -2.493
H30 1.571 -0.225 -1.048

Bonds of each atom but hydrogen, with their lengths:
C1: C2 1.331, H18 1.081, H19 1.081
C2: C1 1.331, C3 1.494, H20 1.083
C3: C2 1.494, C4 1.527, C9 1.554, H21 1.094
C4: C3 1.527, O5 1.202, N6 1.386
O5: C4 1.202
N6: C4 1.386, C7 1.385, H22 1.007
C7: N6 1.385, O8 1.203, C9 1.524
O8: C7 1.203
C9: C3 1.554, C7 1.524, C10 1.509, H23 1.089
C10: C9 1.509, C11 1.397, C17 1.389
C11: C10 1.397, C12 1.383, H24 1.082
C12: C11 1.383, C13 1.396, H25 1.080
C13: C12 1.396, O14 1.358, C16 1.392
O14: C13 1.358, C15 1.414
C15: O14 1.414, H26 1.090, H27 1.084, H28 1.092
C16: C13 1.392, C17 1.395, H29 1.079
C17: C10 1.389, C16 1.395, H30 1.082

Double bonds: C1=C2, C4=O5, C7=O8
Aromatic bonds: C10:C11, C10:C17, C11:C12, C12:C13, C13:C16, C16:C17

SMILES: C=C[C@H]1C(=O)NC(=O)[C@H]1c1ccc(OC)cc1


atom x y z
C1 -1.114 1.217 2.283
C2 0.307 1.028 1.793
C3 1.357 1.038 2.892
O4 2.486 0.332 2.355
C5 2.087 -0.480 1.341
O6 2.854 -1.179 0.749
C7 0.585 -0.330 1.141
C8 0.115 -0.480 -0.273
C9 -1.042 -1.195 -0.567
C10 -1.520 -1.293 -1.868
C11 -0.841 -0.675 -2.916
N12 -1.343 -0.720 -4.219
C13 0.324 0.043 -2.629
C14 0.792 0.134 -1.328
H15 -1.373 0.449 3.014
H16 -1.816 1.146 1.452
H17 -1.246 2.191 2.753
H18 0.555 1.803 1.063
H19 1.005 0.511 3.782
H20 1.695 2.032 3.175
H21 0.124 -1.110 1.760
H22 -1.581 -1.691 0.231
H23 -2.424 -1.854 -2.072
H24 -1.918 -1.523 -4.411
H25 -0.644 -0.596 -4.933
H26 0.865 0.524 -3.432
H27 1.708 0.677 -1.136

Bonds of each atom but hydrogen, with their lengths:
C1: C2 1.515, H15 1.091, H16 1.090, H17 1.089
C2: C1 1.515, C3 1.520, C7 1.532, H18 1.093
C3: C2 1.520, O4 1.436, H19 1.093, H20 1.087
O4: C3 1.436, C5 1.359
C5: O4 1.359, O6 1.195, C7 1.523
O6: C5 1.195
C7: C2 1.532, C5 1.523, C8 1.498, H21 1.097
C8: C7 1.498, C9 1.392, C14 1.396
C9: C8 1.392, C10 1.389, H22 1.083
C10: C9 1.389, C11 1.393, H23 1.083
C11: C10 1.393, N12 1.397, C13 1.398
N12: C11 1.397, H24 1.006, H25 1.007
C13: C11 1.398, C14 1.386, H26 1.081
C14: C8 1.396, C13 1.386, H27 1.082

Double bond: C5=O6
Aromatic bonds: C8:C9, C8:C14, C9:C10, C10:C11, C11:C13, C13:C14

SMILES: C[C@H]1COC(=O)[C@@H]1c1ccc(N)cc1